**Calculated conformers (gas phase, atoms numbered as in the SMILES, hydrogens last, ±0.4 kJ/mol)**

C=C[C@@H]1CC[C@H](C(F)F)C1=O

conformer	shape	energy above the lowest (kJ/mol)
1	C1-C2-C3-C4 -12°; C5-C6-C7-F8 -51°	0.0
2	C1-C2-C3-C4 -122°; C5-C6-C7-F8 67°	0.7
3	C1-C2-C3-C4 -2°; C5-C6-C7-F8 66°	1.6
4	C1-C2-C3-C4 116°; C5-C6-C7-F8 66°	6.7
5	C1-C2-C3-C4 -13°; C5-C6-C7-F8 -63°	11.1

C=CCC(=C)/C=C/Oc1ccccc1

conformer	shape	energy above the lowest (kJ/mol)
1	C1-C2-C3-C4 131°; C2-C3-C4-C5 109°; C3-C4-C6-C7 -4°; C6-C7-O8-C9 -154°; C7-O8-C9-C10 -156°	0.0
2	C1-C2-C3-C4 131°; C2-C3-C4-C5 108°; C3-C4-C6-C7 -1°; C6-C7-O8-C9 152°; C7-O8-C9-C10 -29°	3.2
3	C1-C2-C3-C4 -118°; C2-C3-C4-C5 9°; C3-C4-C6-C7 -2°; C6-C7-O8-C9 -153°; C7-O8-C9-C10 -154°	3.7
4	C1-C2-C3-C4 -130°; C2-C3-C4-C5 -107°; C3-C4-C6-C7 2°; C6-C7-O8-C9 -1°; C7-O8-C9-C10 97°	6.1

CC#CC[SiH2][Si](C)(C)C

conformer	shape	energy above the lowest (kJ/mol)
1	C3-C4-Si5-Si6 53°; C4-Si5-Si6-C7 -83°	0.0
2	C3-C4-Si5-Si6 -180°; C4-Si5-Si6-C7 59°	6.3

CS(=O)(=O)c1cc2cccc(S)c2[nH]1

conformer	shape	energy above the lowest (kJ/mol)
1	C1-S2-C5-C6 -86°; C10-C11-S12-H22 -103°	0.0
2	C1-S2-C5-C6 86°; C10-C11-S12-H22 -109°	0.3

C1CO[C@@H]2[C@@H](C1)C[C@H]1NCN[C@@H]21

conformer	shape	energy above the lowest (kJ/mol)
1	C12 on C4 equatorial; C7 on C5 equatorial	0.0
2	C12 on C4 equatorial; C7 on C5 equatorial	3.3
3	C12 on C4 equatorial; C7 on C5 equatorial	6.8
4	C12 on C4 equatorial; C7 on C5 equatorial	9.2
5	C12 on C4 equatorial; C7 on C5 equatorial	14.7

C1CO[C@@H]2[C@H](C1)C[C@@H]1NCN[C@@H]21

conformer	shape	energy above the lowest (kJ/mol)
1	differs in other angles	0.0
2	differs in other angles	2.7
3	C12 on C4 axial; C7 on C5 equatorial	3.6
4	differs in other angles	9.7